Relaxed molecules: calculated positions (Å); atoms in the order of the SMILES, hydrogens last

CO[C@](O)(S)CCl

atom x y z
C1 -0.56 1.71 -0.96
O2 -0.62 0.29 -0.82
C3 0.24 -0.26 0.12
O4 0.22 0.40 1.35
S5 1.96 -0.16 -0.52
C6 -0.14 -1.72 0.24
Cl7 -1.73 -1.89 1.04
H8 -1.25 1.95 -1.76
H9 -0.86 2.20 -0.04
H10 0.44 2.03 -1.23
H11 -0.61 0.15 1.78
H12 2.54 -0.27 0.68
H13 -0.21 -2.17 -0.74
H14 0.59 -2.25 0.86

CS/C=C\OC(F)(F)F

atom x y z
C1 2.25 -2.13 0.01
S2 0.53 -1.63 -0.13
C3 0.70 0.05 0.30
C4 -0.31 0.92 0.30
O5 -1.58 0.48 -0.03
C6 -2.47 1.44 -0.35
F7 -3.62 0.86 -0.62
F8 -2.65 2.31 0.65
F9 -2.08 2.14 -1.41
H10 2.61 -2.00 1.03
H11 2.88 -1.58 -0.69
H12 2.28 -3.19 -0.24
H13 1.67 0.40 0.60
H14 -0.21 1.95 0.59

CN(C)C(=O)Cc1ccc(C#N)cc1

atom x y z
C1 -1.46 3.15 -0.46
N2 -1.19 1.79 -0.87
C3 -0.02 1.60 -1.69
C4 -1.87 0.78 -0.25
O5 -2.74 1.00 0.59
C6 -1.52 -0.65 -0.62
C7 -0.26 -1.11 0.08
C8 0.71 -1.84 -0.60
C9 1.86 -2.28 0.04
C10 2.04 -2.00 1.40
C11 3.22 -2.45 2.07
N12 4.17 -2.82 2.61
C13 1.07 -1.27 2.09
C14 -0.07 -0.83 1.44
H15 -1.50 3.79 -1.35
H16 -0.67 3.52 0.20
H17 -2.41 3.19 0.06
H18 -0.08 2.26 -2.56
H19 0.89 1.86 -1.14
H20 0.07 0.58 -2.04
H21 -1.42 -0.78 -1.69
H22 -2.36 -1.25 -0.28
H23 0.57 -2.06 -1.65
H24 2.61 -2.85 -0.49
H25 1.22 -1.05 3.14
H26 -0.82 -0.27 1.97

CC(C)[C@H](CC=O)CCCO

atom x y z
C1 -0.39 -2.62 0.71
C2 0.03 -1.31 1.37
C3 -0.96 -0.93 2.47
C4 0.28 -0.19 0.35
C5 0.97 1.00 1.01
C6 1.99 1.72 0.18
O7 2.33 1.42 -0.94
C8 -1.00 0.24 -0.38
C9 -0.78 1.24 -1.52
C10 -0.08 0.62 -2.72
O11 0.53 1.60 -3.55
H12 0.29 -2.89 -0.10
H13 -1.40 -2.54 0.29
H14 -0.40 -3.43 1.44
H15 1.00 -1.50 1.85
H16 -1.00 -1.71 3.23
H17 -1.96 -0.80 2.06
H18 -0.68 0.00 2.97
H19 0.97 -0.59 -0.39
H20 0.25 1.76 1.35
H21 1.50 0.69 1.91
H22 2.46 2.59 0.68
H23 -1.69 0.68 0.35
H24 -1.51 -0.64 -0.78
H25 -1.74 1.66 -1.83
H26 -0.18 2.08 -1.16
H27 -0.81 0.11 -3.35
H28 0.66 -0.11 -2.40
H29 1.33 1.88 -3.09